# Calculated heats of reaction (gas phase, 298.15 K, from a machine-learned potential, ±0.6 kcal/mol)

reaction: type | reaction enthalpy (kcal/mol) | Gibbs energy of reaction (kcal/mol)
- CC(CN)CC#N + chlorine, ClCl ⇌ N#CCC(CN)CCl + hydrogen chloride, Cl: chlorination of a saturated carbon | -27.9 | -27.3
- CC(CN)CC#N + water, O ⇌ CC(CN)CC(N)=O: addition of water to the C≡N bond | -17.3 | -5.1
- CC(CN)CC(=O)O + methane, C ⇌ acetic acid, CC(=O)O + CC(C)CN: exchange of groups with methane | 3.5 | 0.5
- CC(CN)CC(=O)O + methanol, CO ⇌ COC(=O)CC(C)CN + water, O: esterification with methanol | -4.9 | -3.6
- CC(CN)CC(N)=O + water, O ⇌ CC(CN)CC(=O)O + ammonia, N: hydrolysis of the C(=O)-N bond | 1.6 | 1.3
- CC(CN)CC(N)=O + chlorine, ClCl ⇌ CC(CN)C(Cl)C(N)=O + hydrogen chloride, Cl: chlorination of a saturated carbon | -28.8 | -28.4
- CC(CN)CCC#N + water, O ⇌ CC(CN)CCC(N)=O: addition of water to the C≡N bond | -16.8 | -4.5
- CC(CN)CCC#N + methane, C ⇌ hydrogen cyanide, C#N + CCCC(C)CN: exchange of groups with methane | 11.4 | 10.4
- CC(CN)CCCO + methane, C ⇌ CCCC(C)CN + methanol, CO: exchange of groups with methane | 7.4 | 3.5
- CC(CN)CCCO + chlorine, ClCl ⇌ NCC(CCl)CCCO + hydrogen chloride, Cl: chlorination of a saturated carbon | -27.4 | -28.5
- CC(CN)CCN + chlorine, ClCl ⇌ NCCC(CN)CCl + hydrogen chloride, Cl: chlorination of a saturated carbon | -29.1 | -28.6
- CC(CN)CCN + methane, C ⇌ CC(C)CN + ethylamine, CCN: exchange of groups with methane | 2.2 | 0.1
- CC(CN)CF + methane, C ⇌ CC(C)CN + fluoromethane, CF: exchange of groups with methane | 6.1 | 5.0
- CC(CN)CF + methane, C ⇌ CCCF + ethylamine, CCN: exchange of groups with methane | 4.1 | 2.0
- CC(CN)CN + methane, C ⇌ CC(C)CN + methylamine, CN: exchange of groups with methane | 4.8 | 2.6
- CC(CN)CN + chlorine, ClCl ⇌ CC(Cl)(CN)CN + hydrogen chloride, Cl: chlorination of a saturated carbon | -35.4 | -34.4